# Calculated bond dissociation enthalpy by substituent (gas phase, 298.15 K, machine-learned potential, ±2 kJ/mol)

| substituent | molecule | product | bond dissociation enthalpy (kJ/mol) |
| --- | --- | --- | --- |
| methyl | Cc1cocc1S(C)(=O)=O | Cc1co[c]c1S(C)(=O)=O + [H] | 509 |
| cyano | CS(=O)(=O)c1cocc1C#N | CS(=O)(=O)c1[c]occ1C#N + [H] | 516 |
| ethyl | CCc1cocc1S(C)(=O)=O | CCc1co[c]c1S(C)(=O)=O + [H] | 509 |
| benzyl | CS(=O)(=O)c1cocc1Cc1ccccc1 | CS(=O)(=O)c1[c]occ1Cc1ccccc1 + [H] | 508 |
| trifluoromethyl | CS(=O)(=O)c1cocc1C(F)(F)F | CS(=O)(=O)c1[c]occ1C(F)(F)F + [H] | 514 |

| substituent | molecule | product | bond dissociation enthalpy (kJ/mol) |
| --- | --- | --- | --- |
| ethynyl | C#Cc1cccc(C(=C)C)c1 | C#Cc1[c]ccc(C(=C)C)c1 + [H] | 478 |
| H | C=C(C)c1ccccc1 (isopropenylbenzene) | C=C(C)c1cc[c]cc1 + [H] | 471 |
| trifluoromethyl | C=C(C)c1cccc(C(F)(F)F)c1 | C=C(C)c1cc[c]c(C(F)(F)F)c1 + [H] | 479 |
| amino | C=C(C)c1cccc(N)c1 | C=C(C)c1cc[c]c(N)c1 + [H] | 475 |
| isopropyl | C=C(C)c1cccc(C(C)C)c1 | C=C(C)c1cc[c]c(C(C)C)c1 + [H] | 470 |

| substituent | molecule | product | bond dissociation enthalpy (kJ/mol) |
| --- | --- | --- | --- |
| phenyl | CN(C)COC(=O)NCc1ccccc1 | CN(C)COC([NH])=O + [CH2]c1ccccc1 | 350 |
| acetamido | CC(=O)NCNC(=O)OCN(C)C | [CH2]NC(C)=O + CN(C)COC([NH])=O | 390 |
| ethynyl | C#CCNC(=O)OCN(C)C | C#C[CH2] + CN(C)COC([NH])=O | 344 |
| isopropyl | CC(C)CNC(=O)OCN(C)C | [CH2]C(C)C + CN(C)COC([NH])=O | 401 |
| bromo | CN(C)COC(=O)NCBr | CN(C)COC([NH])=O + [CH2]Br | 401 |